Heats of reaction, calculated (isolated molecules, 298.15 K, ±0.7 kcal/mol)

reaction: reaction enthalpy (kcal/mol)
Brc1cnc[nH]1 + hydrogen chloride (Cl) = Clc1cnc[nH]1 + hydrogen bromide (Br): 1.3
Brc1cnc[nH]1 + chlorine (ClCl) = Clc1nc[nH]c1Br + hydrogen chloride (Cl): -27.0
Brc1cnc[nH]1 + nitric acid (O[N+](=O)[O-]) = O=[N+]([O-])c1ncc(Br)[nH]1 + water (O): -25.5
Brc1cnc[nH]1 + nitric acid (O[N+](=O)[O-]) = O=[N+]([O-])c1nc[nH]c1Br + water (O): -25.1
CNc1nnccc1C(=O)OC + chlorine (ClCl) = COC(=O)c1ccnnc1NCCl + hydrogen chloride (Cl): -30.0
CNc1nnccc1C(=O)OC + chlorine (ClCl) = CNc1nncc(Cl)c1C(=O)OC + hydrogen chloride (Cl): -23.4
CNc1nnccc1C(=O)OC + water (O) = CNc1nnccc1C(=O)O + methanol (CO): 5.2
CNc1nnccc1C(=O)OC + nitric acid (O[N+](=O)[O-]) = CNc1nnc([N+](=O)[O-])cc1C(=O)OC + water (O): -27.6
CC(=O)Oc1ccncc1F + chlorine (ClCl) = CC(=O)Oc1cc(Cl)ncc1F + hydrogen chloride (Cl): -29.5
CC(=O)Oc1ccncc1F + chlorine (ClCl) = O=C(CCl)Oc1ccncc1F + hydrogen chloride (Cl): -22.0
CC(=O)Oc1ccncc1F + water (O) = acetic acid (CC(=O)O) + Oc1ccncc1F: -5.0
CC(=O)Oc1ccncc1F + chlorine (ClCl) = CC(=O)Oc1c(F)cncc1Cl + hydrogen chloride (Cl): -26.5
CS(=O)(=O)c1ncccc1C(=O)O + chlorine (ClCl) = O=C(O)c1cccnc1S(=O)(=O)CCl + hydrogen chloride (Cl): -22.0
CS(=O)(=O)c1ncccc1C(=O)O + nitric acid (O[N+](=O)[O-]) = CS(=O)(=O)c1nc([N+](=O)[O-])ccc1C(=O)O + water (O): -25.8
CS(=O)(=O)c1ncccc1C(=O)O + chlorine (ClCl) = CS(=O)(=O)c1nc(Cl)ccc1C(=O)O + hydrogen chloride (Cl): -29.5
CS(=O)(=O)c1ncccc1C(=O)O + methylamine (CN) = CNC(=O)c1cccnc1S(C)(=O)=O + water (O): -11.7
CC(=O)CC=CC(=O)CC(N)=O + hydrogen ([H][H]) = CC(=O)CCCC(=O)CC(N)=O: -28.6
CC(=O)CC=CC(=O)CC(N)=O + methylamine (CN) = CN=C(C=CCC(C)=O)CC(N)=O + water (O): -0.9
CC(=O)CC=CC(=O)CC(N)=O + hydrogen chloride (Cl) = CC(=O)CC(Cl)CC(=O)CC(N)=O: -15.0
CC(=O)CC=CC(=O)CC(N)=O + methane (C) = ethane (CC) + NC(=O)CC(=O)C=CCC=O: 10.6
O=c1cc(CCO)[nH]c(=O)[nH]1 + chlorine (ClCl) = O=c1cc(CC(O)Cl)[nH]c(=O)[nH]1 + hydrogen chloride (Cl): -32.2
O=c1cc(CCO)[nH]c(=O)[nH]1 + chlorine (ClCl) = O=c1[nH]c(CCO)c(Cl)c(=O)[nH]1 + hydrogen chloride (Cl): -24.8
O=c1cc(CCO)[nH]c(=O)[nH]1 + nitric acid (O[N+](=O)[O-]) = O=c1[nH]c(CCO)c([N+](=O)[O-])c(=O)[nH]1 + water (O): -21.2
O=c1cc(CCO)[nH]c(=O)[nH]1 + chlorine (ClCl) = O=c1cc(C(Cl)CO)[nH]c(=O)[nH]1 + hydrogen chloride (Cl): -26.0